# Conformers of C=C(C)[C@H](N)CCCO (calculated, gas phase, atoms numbered as in the SMILES, hydrogens last, ±0.4 kJ/mol)

conformer	shape	energy above the lowest (kJ/mol)
1	C1-C2-C4-N5 -119°; C2-C4-N5-H16 -73°; C2-C4-C6-C7 178°; C4-C6-C7-C8 47°; C6-C7-C8-O9 -83°; hydrogen bond O9-H···N5 1.94 Å	0.00
2	C1-C2-C4-N5 -117°; C2-C4-N5-H16 -177°; C2-C4-C6-C7 -59°; C4-C6-C7-C8 -177°; C6-C7-C8-O9 63°	4.92
3	C1-C2-C4-N5 -116°; C2-C4-N5-H16 -179°; C2-C4-C6-C7 -59°; C4-C6-C7-C8 -177°; C6-C7-C8-O9 -65°	6.04
4	C1-C2-C4-N5 -116°; C2-C4-N5-H16 -178°; C2-C4-C6-C7 -59°; C4-C6-C7-C8 -176°; C6-C7-C8-O9 -177°	6.91
5	C1-C2-C4-N5 -114°; C2-C4-N5-H16 53°; C2-C4-C6-C7 -169°; C4-C6-C7-C8 -179°; C6-C7-C8-O9 -63°	8.40